Enthalpies of homolysis (calculated, isolated molecules, 298.15 K, ±0.02 eV):

**CC1CC(CN)OC1=O**

| bond | radicals formed | enthalpy of homolysis (eV) |
| --- | --- | --- |
| C-C | [CH3] + NCC1C[CH]C(=O)O1 | 3.677 |
| C-C | CC1C[CH]OC1=O + [CH2]N | 3.615 |
| C-N | [CH2]C1CC(C)C(=O)O1 + [NH2] | 3.807 |
| C-H | [CH2]C1CC(CN)OC1=O + [H] | 4.449 |
| C-H | C[C]1CC(CN)OC1=O + [H] | 3.915 |
| C-H | CC1[CH]C(CN)OC1=O + [H] | 4.326 |
| C-H | CC1C[C](CN)OC1=O + [H] | 4.214 |
| C-H | CC1CC([CH]N)OC1=O + [H] | 3.998 |
| N-H | CC1CC(C[NH])OC1=O + [H] | 4.387 |

**CC(=O)CCCCCN**

| bond | radicals formed | enthalpy of homolysis (eV) |
| --- | --- | --- |
| C-C | [CH3] + NCCCCC[C]=O | 3.697 |
| C-C | C[C]=O + [CH2]CCCCN | 3.672 |
| C-C | [CH2]C(C)=O + [CH2]CCCN | 3.680 |
| C-C | [CH2]CC(C)=O + [CH2]CCN | 3.892 |
| C-C | [CH2]CCC(C)=O + [CH2]CN | 3.902 |
| C-C | [CH2]CCCC(C)=O + [CH2]N | 3.578 |
| C-N | [CH2]CCCCC(C)=O + [NH2] | 3.736 |
| C-H | [CH2]C(=O)CCCCCN + [H] | 4.213 |
| C-H | CC(=O)[CH]CCCCN + [H] | 3.980 |
| C-H | CC(=O)C[CH]CCCN + [H] | 4.277 |
| C-H | CC(=O)CC[CH]CCN + [H] | 4.259 |
| C-H | CC(=O)CCC[CH]CN + [H] | 4.321 |
| C-H | CC(=O)CCCC[CH]N + [H] | 4.027 |
| N-H | CC(=O)CCCCC[NH] + [H] | 4.352 |

**C#Cc1cscc1N**

| bond | radicals formed | enthalpy of homolysis (eV) |
| --- | --- | --- |
| C-C | [C]#C + Nc1[c]csc1 | 6.255 |
| C-N | C#Cc1[c]csc1 + [NH2] | 4.643 |
| C-H | [C]#Cc1cscc1N + [H] | 5.478 |
| C-H | C#Cc1[c]scc1N + [H] | 5.148 |
| C-H | C#Cc1cs[c]c1N + [H] | 5.152 |
| N-H | C#Cc1cscc1[NH] + [H] | 3.858 |

**CCCCBr**

| bond | radicals formed | enthalpy of homolysis (eV) |
| --- | --- | --- |
| C-C | [CH3] + [CH2]CCBr | 3.892 |
| C-C | [CH2]C + [CH2]CBr | 3.763 |
| C-C | [CH2]CC + [CH2]Br | 3.895 |
| C-Br | [CH2]CCC + [Br] | 3.093 |
| C-H | [CH2]CCCBr + [H] | 4.393 |
| C-H | C[CH]CCBr + [H] | 4.292 |
| C-H | CC[CH]CBr + [H] | 4.164 |
| C-H | CCC[CH]Br + [H] | 4.279 |